Computed tautomers (isolated molecules, 298.15 K, machine-learned potential, ±2 kJ/mol)

{"tautomer_a": "CSC1CCC(C=O)C1", "tautomer_b": "CSC1CCC(=CO)C1", "delta_h_a_to_b_kj_per_mol": 36.2, "delta_g_a_to_b_kj_per_mol": 30.2, "b_at_equilibrium": "<1"}
{"tautomer_a": "NC(=O)C1CCC(C(N)=O)C1", "tautomer_b": "N=C(O)C1CCC(C(N)=O)C1", "delta_h_a_to_b_kj_per_mol": 56.3, "delta_g_a_to_b_kj_per_mol": 58.6, "b_at_equilibrium": "<1"}
{"tautomer_a": "NC(=O)C1CCC(C(N)=O)C1", "tautomer_b": "N=C(O)C1CCC(=C(N)O)C1", "delta_h_a_to_b_kj_per_mol": 153.8, "delta_g_a_to_b_kj_per_mol": 150.7, "b_at_equilibrium": "<1"}
{"tautomer_a": "NC(=O)C1CCC(C(N)=O)C1", "tautomer_b": "NC(=O)C1CCC(=C(N)O)C1", "delta_h_a_to_b_kj_per_mol": 104.3, "delta_g_a_to_b_kj_per_mol": 102.6, "b_at_equilibrium": "<1"}
{"tautomer_a": "NC(=O)C1CCC(C(N)=O)C1", "tautomer_b": "N=C(O)C1CCC(C(=N)O)C1", "delta_h_a_to_b_kj_per_mol": 108.9, "delta_g_a_to_b_kj_per_mol": 111.2, "b_at_equilibrium": "<1"}
{"tautomer_a": "NC(=O)C1CCC(Cl)C1", "tautomer_b": "N=C(O)C1CCC(Cl)C1", "delta_h_a_to_b_kj_per_mol": 50.4, "delta_g_a_to_b_kj_per_mol": 53.5, "b_at_equilibrium": "<1"}
{"tautomer_a": "NC(=O)C1CCC(Cl)C1", "tautomer_b": "NC(O)=C1CCC(Cl)C1", "delta_h_a_to_b_kj_per_mol": 94.6, "delta_g_a_to_b_kj_per_mol": 96.0, "b_at_equilibrium": "<1"}
{"tautomer_a": "NC(=O)C1CCC(O)C1", "tautomer_b": "NC(O)=C1CCC(O)C1", "delta_h_a_to_b_kj_per_mol": 104.7, "delta_g_a_to_b_kj_per_mol": 101.6, "b_at_equilibrium": "<1"}
{"tautomer_a": "NC(=O)C1CCC(O)C1", "tautomer_b": "N=C(O)C1CCC(O)C1", "delta_h_a_to_b_kj_per_mol": 54.6, "delta_g_a_to_b_kj_per_mol": 57.4, "b_at_equilibrium": "<1"}
{"tautomer_a": "NC(=O)C1CCC([N+](=O)[O-])C1", "tautomer_b": "NC(O)=C1CCC(=[N+]([O-])O)C1", "delta_h_a_to_b_kj_per_mol": 144.1, "delta_g_a_to_b_kj_per_mol": 142.0, "b_at_equilibrium": "<1"}
{"tautomer_a": "NC(=O)C1CCC([N+](=O)[O-])C1", "tautomer_b": "NC(O)=C1CCC([N+](=O)[O-])C1", "delta_h_a_to_b_kj_per_mol": 98.9, "delta_g_a_to_b_kj_per_mol": 97.7, "b_at_equilibrium": "<1"}
{"tautomer_a": "NC(=O)C1CCC([N+](=O)[O-])C1", "tautomer_b": "N=C(O)C1CCC([N+](=O)[O-])C1", "delta_h_a_to_b_kj_per_mol": 51.8, "delta_g_a_to_b_kj_per_mol": 54.3, "b_at_equilibrium": "<1"}
{"tautomer_a": "NC(=O)C1CCC([N+](=O)[O-])C1", "tautomer_b": "NC(=O)C1CCC(=[N+]([O-])O)C1", "delta_h_a_to_b_kj_per_mol": 46.5, "delta_g_a_to_b_kj_per_mol": 44.2, "b_at_equilibrium": "<1"}
{"tautomer_a": "NCC1CCC(C(=O)O)C1", "tautomer_b": "NCC1CCC(=C(O)O)C1", "delta_h_a_to_b_kj_per_mol": 102.2, "delta_g_a_to_b_kj_per_mol": 92.3, "b_at_equilibrium": "<1"}